Electron affinities of radicals, calculated (gas phase, 298.15 K, from a machine-learned potential, ±1.9 kJ/mol):

| radical | anion | electron affinity (kJ/mol) |
| --- | --- | --- |
| Cc1nccc(C[NH])n1 | Cc1nccc(C[NH-])n1 | 121.3 |
| CC(C)(C)CNC[S] | CC(C)(C)CNC[S-] | 209.5 |
| [O]c1ccsn1 | [O-]c1ccsn1 | 251.1 |